# Geometry and vibrations of O=C(O)[C@H]1CCC[C@H](C(=O)O)N1, C7H11NO4 (computed, isolated molecules, Å, at the energy minimum)

23
C7H11NO4
O -1.708 0.232 2.638
C 1.498 0.925 -0.774
C 1.678 -1.596 -0.667
H -3.776 -0.258 1.798
O 2.223 -1.663 -1.733
H 0.121 1.945 -2.084
H -1.146 -1.066 -0.216
H -1.948 1.116 -0.928
O -3.170 -0.397 1.058
H 1.671 1.815 -0.166
H 0.477 0.164 1.856
H -0.866 1.934 0.202
N 0.392 -0.435 1.044
H 0.757 -2.318 0.766
H 2.426 -0.258 0.763
C 1.532 -0.296 0.137
C -1.938 -0.111 1.508
H 0.018 0.195 -2.153
C -0.972 1.060 -0.448
C 0.152 1.042 -1.475
H 2.308 0.846 -1.497
C -0.905 -0.207 0.415
O 1.176 -2.669 -0.044

Harmonic vibrations (cm^-1): 53, 64, 93, 118, 175, 221, 286, 330, 331, 408, 445, 507, 542, 568, 589, 604, 659, 742, 758, 775, 816, 846, 874, 896, 918, 942, 992, 1041, 1079, 1090, 1125, 1152, 1178, 1195, 1216, 1252, 1280, 1292, 1325, 1352, 1368, 1374, 1384, 1393, 1416, 1429, 1479, 1492, 1504, 1507, 1818, 1842, 3026, 3036, 3043, 3049, 3056, 3095, 3099, 3120, 3535, 3552, 3767
Zero-point energy: 5.177 eV
Entropy at 298.15 K (vibrations below 60 cm^-1 counted as 60): 431.7 J/(mol K)
Rotational constants (GHz): 1.597, 0.641, 0.553